Conformers, calculated (isolated molecules, atoms numbered as in the SMILES, hydrogens last, ±0.1 kcal/mol)

N#Cc1ccc(COCOCO)cc1:

conformer: shape, energy above the lowest (kcal/mol)
1: C5-C6-C7-O8 52°; C6-C7-O8-C9 68°; C7-O8-C9-O10 66°; O8-C9-O10-C11 68°; C9-O10-C11-O12 -80°; hydrogen bond O12-H···O8 2.25 Å, 0.00
2: C5-C6-C7-O8 23°; C6-C7-O8-C9 -175°; C7-O8-C9-O10 -66°; O8-C9-O10-C11 -58°; C9-O10-C11-O12 -57°, 2.11
3: C5-C6-C7-O8 55°; C6-C7-O8-C9 91°; C7-O8-C9-O10 -61°; O8-C9-O10-C11 -91°; C9-O10-C11-O12 63°, 2.23
4: C5-C6-C7-O8 4°; C6-C7-O8-C9 -177°; C7-O8-C9-O10 -69°; O8-C9-O10-C11 -95°; C9-O10-C11-O12 59°, 2.41
5: C5-C6-C7-O8 135°; C6-C7-O8-C9 -66°; C7-O8-C9-O10 -64°; O8-C9-O10-C11 164°; C9-O10-C11-O12 67°, 2.58

NCc1nsnc1Oc1nsc(C(O)O)n1:

1: H17-N1-C2-C3 55°; N1-C2-C3-N4 71°; N6-C7-O8-C9 -109°; C7-O8-C9-N10 -3°; S11-C12-C13-O14 165°; hydrogen bond O14-H···N16 2.23 Å, 0.00
2: H17-N1-C2-C3 -55°; N1-C2-C3-N4 22°; N6-C7-O8-C9 114°; C7-O8-C9-N10 -4°; S11-C12-C13-O14 -167°; hydrogen bond O14-H···N16 2.22 Å, 0.48
3: H17-N1-C2-C3 -59°; N1-C2-C3-N4 -16°; N6-C7-O8-C9 -110°; C7-O8-C9-N10 1°; S11-C12-C13-O14 -175°; hydrogen bond O14-H···N16 2.21 Å, 0.51
4: H17-N1-C2-C3 52°; N1-C2-C3-N4 -36°; N6-C7-O8-C9 -114°; C7-O8-C9-N10 4°; S11-C12-C13-O14 167°; hydrogen bond O14-H···N16 2.22 Å, 1.25

OCc1cccc(NCF)c1:

1: H12-O1-C2-C3 -59°; O1-C2-C3-C4 143°; C6-C7-N8-C9 6°; C7-N8-C9-F10 69°, 0.00
2: H12-O1-C2-C3 -54°; O1-C2-C3-C4 128°; C6-C7-N8-C9 176°; C7-N8-C9-F10 -69°, 0.02
3: H12-O1-C2-C3 50°; O1-C2-C3-C4 60°; C6-C7-N8-C9 1°; C7-N8-C9-F10 70°, 0.30
4: H12-O1-C2-C3 172°; O1-C2-C3-C4 -22°; C6-C7-N8-C9 179°; C7-N8-C9-F10 69°, 1.21
5: H12-O1-C2-C3 -170°; O1-C2-C3-C4 24°; C6-C7-N8-C9 3°; C7-N8-C9-F10 69°, 1.38

O=C(O)c1cnccc1C(F)(F)F:

1: O1-C2-O3-H14 -1°; O1-C2-C4-C5 150°; C8-C9-C10-F11 13°, 0.00
2: O1-C2-O3-H14 3°; O1-C2-C4-C5 35°; C8-C9-C10-F11 -135°, 0.07
3: O1-C2-O3-H14 -178°; O1-C2-C4-C5 42°; C8-C9-C10-F11 108°, 4.03
4: O1-C2-O3-H14 174°; O1-C2-C4-C5 125°; C8-C9-C10-F11 138°, 5.27

CC#CCN(C=O)CCC#N:

1: C3-C4-N5-C6 -113°; C4-N5-C6-O7 179°; C4-N5-C8-C9 106°; N5-C8-C9-C10 -59°, 0.00
2: C3-C4-N5-C6 116°; C4-N5-C6-O7 -177°; C4-N5-C8-C9 102°; N5-C8-C9-C10 -177°, 0.92
3: C3-C4-N5-C6 134°; C4-N5-C6-O7 1°; C4-N5-C8-C9 -66°; N5-C8-C9-C10 180°, 2.08
4: C3-C4-N5-C6 107°; C4-N5-C6-O7 -1°; C4-N5-C8-C9 84°; N5-C8-C9-C10 -180°, 2.39

CC(C)(C=O)CS:

1: C1-C2-C4-O5 -136°; C1-C2-C6-S7 56°; C2-C6-S7-H17 74°, 0.00
2: C1-C2-C4-O5 -121°; C1-C2-C6-S7 -62°; C2-C6-S7-H17 77°, 0.79
3: C1-C2-C4-O5 6°; C1-C2-C6-S7 58°; C2-C6-S7-H17 67°, 1.22
4: C1-C2-C4-O5 -5°; C1-C2-C6-S7 -64°; C2-C6-S7-H17 -78°, 1.41
5: C1-C2-C4-O5 -120°; C1-C2-C6-S7 -62°; C2-C6-S7-H17 179°, 1.63